Electron affinities of radicals, computed (isolated molecules, 298.15 K, machine-learned potential, ±2 kJ/mol)

| radical | anion | electron affinity (kJ/mol) |
| --- | --- | --- |
| [O]C(=O)CC(Br)CC(F)(F)F | O=C([O-])CC(Br)CC(F)(F)F | 395.0 |
| [O]C(=O)CC(Br)CC(F)F | O=C([O-])CC(Br)CC(F)F | 391.2 |
| [O]C(=O)CC(Br)c1ccco1 | O=C([O-])CC(Br)c1ccco1 | 369.5 |
| [O]CC(Br)c1ccc([N+](=O)[O-])cc1 | O=[N+]([O-])c1ccc(C(Br)C[O-])cc1 | 285.2 |